Enthalpies of homolysis, calculated (gas phase, 298.15 K, from a machine-learned potential, ±0.4 kcal/mol)

C1=CC2CC12

bond: radicals formed | enthalpy of homolysis (kcal/mol)
C-H: [C]1=CC2CC12 + hydrogen atom, [H] | 109.7
C-H: C1=CC2C[C]12 + hydrogen atom, [H] | 112.0
C-H: [CH]1C2C=CC12 + hydrogen atom, [H] | 106.3

C=CC1C2C=CC12

C-C: vinyl radical, [CH]=C + [CH]1C2C=CC12 | 107.2
C-H: [CH]=CC1C2C=CC12 + hydrogen atom, [H] | 111.6
C-H: C=[C]C1C2C=CC12 + hydrogen atom, [H] | 106.3
C-H: C=C[C]1C2C=CC12 + hydrogen atom, [H] | 94.7
C-H: C=CC1[C]2C=CC21 + hydrogen atom, [H] | 111.0
C-H: C=CC1C2[C]=CC21 + hydrogen atom, [H] | 109.9